Calculated conformers of CC(=O)N[C@H]1C[C@@H](N)[C@H](O)CS1 (gas phase, atoms numbered as in the SMILES, hydrogens last, machine-learned potential, ±0.1 kcal/mol)

conformer	shape	energy above the lowest (kcal/mol)
1	C1-C2-N4-C5 180°; C2-N4-C5-C6 90°; C6-C7-N8-H21 -72°; C7-C9-O10-H24 37°; N4 on C5 equatorial; N8 on C7 equatorial; O10 on C9 equatorial; hydrogen bond O10-H···N8 2.16 Å	0.00
2	C1-C2-N4-C5 -177°; C2-N4-C5-C6 87°; C6-C7-N8-H21 -151°; C7-C9-O10-H24 68°; N4 on C5 equatorial; N8 on C7 equatorial; O10 on C9 equatorial	2.12
3	C1-C2-N4-C5 -175°; C2-N4-C5-C6 -53°; C6-C7-N8-H21 -71°; C7-C9-O10-H24 39°; N4 on C5 equatorial; N8 on C7 equatorial; O10 on C9 equatorial; hydrogen bond O10-H···N8 2.16 Å	2.62
4	C1-C2-N4-C5 176°; C2-N4-C5-C6 131°; C6-C7-N8-H21 69°; C7-C9-O10-H24 67°; N4 on C5 equatorial; N8 on C7 equatorial; O10 on C9 equatorial	3.12
5	C1-C2-N4-C5 -14°; C2-N4-C5-C6 157°; C6-C7-N8-H21 -157°; C7-C9-O10-H24 74°; N4 on C5 equatorial; N8 on C7 equatorial; O10 on C9 equatorial	3.63